Geometry, calculated (gas phase, Å, at the energy minimum)

**CC(C)O[C@@H](c1nnsn1)[C@H]1c2nocc2C[C@@H]1Cl, C11H13ClN4O2S**

Rotational constants (GHz): 0.383, 0.269, 0.222

32
CC(C)O[C@@H](c1nnsn1)[C@H]1c2nocc2C[C@@H]1Cl C11H13ClN4O2S
C 1.884 -1.916 1.548
C 1.968 -0.757 0.572
C 2.735 -1.102 -0.682
O 0.650 -0.381 0.147
C -0.004 0.515 0.998
C 0.535 1.920 0.866
N 1.503 2.236 -0.046
N 1.761 3.507 -0.034
S 0.799 4.240 1.088
N 0.043 2.906 1.590
C -1.492 0.517 0.627
C -1.720 0.999 -0.771
N -1.677 2.171 -1.338
O -1.964 1.903 -2.682
C -2.163 0.574 -2.845
C -2.020 -0.056 -1.659
C -2.023 -1.369 -0.943
C -2.053 -0.928 0.542
Cl -3.750 -0.923 1.128
H 1.292 -1.661 2.426
H 1.428 -2.777 1.060
H 2.880 -2.198 1.888
H 2.438 0.105 1.054
H 2.250 -1.932 -1.197
H 2.761 -0.241 -1.347
H 3.755 -1.395 -0.437
H 0.087 0.207 2.047
H -2.026 1.107 1.368
H -2.395 0.268 -3.849
H -1.098 -1.912 -1.133
H -2.868 -2.011 -1.176
H -1.516 -1.614 1.190

**NCCSc1cnns1, C4H7N3S2**

Rotational constants (GHz): 2.323, 0.738, 0.700

16
NCCSc1cnns1 C4H7N3S2
N -0.188 0.396 -2.485
C -0.418 -0.691 -1.543
C -1.498 -0.298 -0.554
S -1.040 1.110 0.494
C 0.195 0.402 1.495
C 1.258 1.074 2.053
N 2.038 0.320 2.874
N 1.663 -0.902 2.983
S 0.264 -1.196 2.074
H 0.194 1.197 -1.997
H 0.493 0.123 -3.180
H 0.478 -1.006 -0.995
H -0.776 -1.557 -2.101
H -1.786 -1.132 0.085
H -2.382 0.049 -1.089
H 1.505 2.110 1.887